# Calculated isomers of C11H16N4O6S (gas phase, 298.15 K, ±0.014 eV)

isomer                                                  relative enthalpy (eV)
COc1ncncc1[C@@H](OC(=O)O)[C@@H]1CN[C@H](S(N)(=O)=O)C1   0.000
COc1ncncc1[C@@H](OC(=O)O)[C@H]1CN[C@@H](S(N)(=O)=O)C1   0.001
COc1ncncc1[C@@H](OC(=O)O)[C@H]1CN[C@H](S(N)(=O)=O)C1    0.024
COc1ncncc1[C@@H](OC(=O)O)[C@@H]1CN[C@@H](S(N)(=O)=O)C1  0.030